# Reaction enthalpies from bond strengths (calculated, isolated molecules, 298.15 K, bond dissociation enthalpies in kJ/mol, machine-learned potential, ±2 kJ/mol)

ClCCCCc1ccc(Cl)cc1 + ClCl → Clc1ccc(Cl)cc1 + ClCCCCCl
Broken: C-C in ClCCCCc1ccc(Cl)cc1 433, Cl-Cl in ClCl 242
Formed: C-Cl in Clc1ccc(Cl)cc1 406, C-Cl in ClCCCCCl 357
ΔH = 675 - 763 = -88 kJ/mol

CC(=O)N1CCOCC1 + Cl → O=C(CCl)N1CCOCC1 + [H][H]
Broken: C-H in CC(=O)N1CCOCC1 415, Cl-H in Cl 431
Formed: C-Cl in O=C(CCl)N1CCOCC1 331, H-H in [H][H] 435
ΔH = 846 - 766 = 80 kJ/mol

CC(C)(C)CCCBr + CCl → CC(Br)CCC(C)(C)C + Cl
Broken: C-H in CC(C)(C)CCCBr 413, C-Cl in CCl 350
Formed: C-C in CC(Br)CCC(C)(C)C 375, H-Cl in Cl 431
ΔH = 763 - 806 = -43 kJ/mol

CN(C)CSCC(=O)O + F → CN(C)CSCF + O=CO
Broken: C-C in CN(C)CSCC(=O)O 361, F-H in F 570
Formed: C-F in CN(C)CSCF 438, C-H in O=CO 412
ΔH = 931 - 850 = 81 kJ/mol

CCC1CCCC(F)O1 + [H][H] → FC1CCCCO1 + CC
Broken: C-C in CCC1CCCC(F)O1 373, H-H in [H][H] 435
Formed: C-H in FC1CCCCO1 408, C-H in CC 423
ΔH = 808 - 831 = -23 kJ/mol